**Conformers (calculated, gas phase, atoms numbered as in the SMILES, hydrogens last, machine-learned potential, ±0.1 kcal/mol)**

**C#C/C=C\C(=O)OC[C@H]1CO1**

conformer	shape	ΔE (kcal/mol)
1	C3-C4-C5-O6 -5°; C4-C5-O7-C8 180°; C5-O7-C8-C9 -80°; O7-C8-C9-C10 -147°	0.00
2	C3-C4-C5-O6 1°; C4-C5-O7-C8 180°; C5-O7-C8-C9 -85°; O7-C8-C9-C10 102°	0.01
3	C3-C4-C5-O6 2°; C4-C5-O7-C8 180°; C5-O7-C8-C9 -179°; O7-C8-C9-C10 -152°	0.21
4	C3-C4-C5-O6 -174°; C4-C5-O7-C8 -180°; C5-O7-C8-C9 -176°; O7-C8-C9-C10 -150°	0.47
5	C3-C4-C5-O6 169°; C4-C5-O7-C8 177°; C5-O7-C8-C9 -86°; O7-C8-C9-C10 100°	0.52

**C#C/C=C/C(=O)OCCC**

conformer	shape	ΔE (kcal/mol)
1	C3-C4-C5-O6 0°; C4-C5-O7-C8 -180°; C5-O7-C8-C9 179°; O7-C8-C9-C10 -63°	0.00
2	C3-C4-C5-O6 -1°; C4-C5-O7-C8 -179°; C5-O7-C8-C9 82°; O7-C8-C9-C10 177°	0.06
3	C3-C4-C5-O6 0°; C4-C5-O7-C8 -180°; C5-O7-C8-C9 -180°; O7-C8-C9-C10 -180°	0.12
4	C3-C4-C5-O6 0°; C4-C5-O7-C8 -179°; C5-O7-C8-C9 83°; O7-C8-C9-C10 60°	0.14
5	C3-C4-C5-O6 0°; C4-C5-O7-C8 179°; C5-O7-C8-C9 -104°; O7-C8-C9-C10 64°	0.43